**Electron affinities of radicals (calculated, isolated molecules, 298.15 K, from a machine-learned potential, ±0.5 kcal/mol)**

radical,anion,electron affinity (kcal/mol)
O=C1C[C]1c1ccco1,O=C1C[C-]1c1ccco1,47.6
O=C1C[C]1c1ccncc1,O=C1C[C-]1c1ccncc1,61.3